Isomers, calculated (isolated molecules, 298.15 K):

C9H18ClN (±0.2 kcal/mol)

isomer: enthalpy above the lowest of these (kcal/mol)
CC(C)(C)C[C@H]1CNC[C@H]1Cl: 0.6
CC(C)(C)C[C@H]1CNC[C@@H]1Cl: 0.0

C6H9OP (±0.4 kcal/mol)

2-dimethylphosphinofuran (CP(C)c1ccco1): 0.0
CP(C)c1ccoc1: 0.9

C7H10S (±0.4 kcal/mol)

C#CC(=S)CC(C)C: 5.6
C=C(S)/C=C/C1CC1: 0.0

C5H8N2O2 (±0.19 kcal/mol)

C=CC/N=C\C[N+](=O)[O-]: 3.6
C=CC/N=C/C[N+](=O)[O-]: 0.0

C7H9NO3 (±0.5 kcal/mol)

O=C(O)/C=N/C(=O)CC1CC1: 10.5
CC(=O)/C=N/C(=O)C[C@H]1CO1: 30.8
O=C(C[C@H]1CO1)/N=C/[C@H]1CO1: 58.3
C#CCN(C)C(=O)CC(=O)O: 15.0
C=CCC(=O)/N=C/CC(=O)O: 0.0
C=CCC(=O)/N=C\C(=O)OC: 15.2

C10H17NO3S (±0.2 kcal/mol)

C#C[C@H](NC)S(=O)(=O)[C@H]1CCCCOC1: 0.0
C#C[C@H](NC)S(=O)(=O)[C@@H]1CCCCOC1: 0.2

C18H27N5 (±0.3 kcal/mol)

CN/C(=C/CN)[C@H]1[C@@H](C#N)C[C@H]1N(C)c1ccccc1N(C)C: 2.0
CN/C(=C/CN)[C@H]1[C@H](C#N)C[C@H]1N(C)c1ccccc1N(C)C: 1.3
CN/C(=C\CN)[C@H]1[C@H](C#N)C[C@H]1N(C)c1ccccc1N(C)C: 4.8
CN/C(=C/CN)[C@@H]1[C@@H](C#N)C[C@H]1N(C)c1ccccc1N(C)C: 0.0

C7H5N3O2S (±0.6 kcal/mol)

O=C(Oc1cccs1)n1cncn1: 0.0
O=[N+]([O-])c1nc2ccc(S)cc2[nH]1: 40.0